# Computed geometry and vibrations of C[Si](C)(C)[C@H]1NC[C@H](NN)C[C@H](C(=O)O)[C@H]1C(F)(F)F, C11H22F3N3O2Si (gas phase, Å, at the energy minimum)

42
C11H22F3N3O2Si
N -0.1273 -3.6096 -1.1775
N -0.3797 -4.7395 -0.3416
H 1.7595 -1.8428 -1.7616
H 0.2016 -1.3843 2.0270
H -2.4734 -2.1054 3.9028
C 0.4573 1.1094 2.1604
H 0.6247 -3.8101 -1.8279
H 0.9938 -2.7162 0.3821
C 0.8510 -1.4201 -1.3224
H -1.7031 -1.5017 -0.3412
H 2.2056 3.2893 0.5397
F 0.4669 2.4446 2.0927
H 0.5827 3.1890 -3.3454
Si 0.4072 2.4581 -0.9867
H 1.0363 1.4908 -3.1742
H -1.3959 1.0056 1.2134
C -0.4416 0.4824 1.1161
C 0.0602 0.7020 -0.3212
H -1.4796 -2.8366 0.7782
H -1.9253 3.2361 -0.6871
H 1.9082 -0.1873 -0.0581
H -0.6680 1.9617 -3.1706
H -0.8999 3.8964 0.5881
C 0.2392 -2.4469 -0.3749
F 0.0744 0.7911 3.4051
H -0.7849 0.4095 -0.9545
C 2.1070 3.0702 -0.5214
C 0.3315 2.2536 -2.8427
H -1.0006 -5.3605 -0.8396
H -0.8485 4.5812 -1.0357
C -1.8282 -1.0679 2.4947
O -1.6768 -2.0896 3.3576
C -0.9383 3.6509 -0.4717
C -0.6778 -0.9893 1.5154
H 2.8595 2.3294 -0.7937
O -2.7994 -0.3570 2.4936
F 1.7381 0.7072 2.0417
H 2.3294 3.9839 -1.0759
H 0.4756 -5.2447 -0.1368
N 1.1883 -0.1266 -0.7627
C -0.9993 -1.9510 0.3615
H 0.1496 -1.2555 -2.1452

Frequencies (harmonic, cm-1): 23, 52, 53, 61, 80, 94, 108, 117, 126, 136, 138, 153, 157, 161, 177, 198, 211, 223, 227, 240, 264, 279, 298, 305, 322, 338, 341, 401, 464, 468, 510, 525, 535, 584, 598, 621, 635, 647, 679, 686, 698, 702, 726, 757, 764, 778, 793, 814, 830, 865, 866, 872, 890, 921, 933, 972, 977, 1029, 1052, 1073, 1116, 1131, 1136, 1161, 1161, 1185, 1189, 1199, 1222, 1234, 1261, 1269, 1282, 1288, 1295, 1296, 1307, 1317, 1343, 1353, 1362, 1374, 1395, 1410, 1422, 1440, 1458, 1464, 1465, 1472, 1473, 1482, 1489, 1498, 1504, 1510, 1673, 1812, 2930, 3013, 3016, 3025, 3027, 3034, 3052, 3062, 3063, 3072, 3099, 3104, 3105, 3109, 3118, 3132, 3140, 3456, 3472, 3572, 3585, 3769
Zero-point energy: 215.8 kcal/mol
Entropy at 298.15 K (vibrations below 60 cm^-1 counted as 60): 664.8 J/(mol K)
Rotational constants (GHz): 0.379, 0.253, 0.187